Geometry (computed, isolated molecules, Å, at the energy minimum)

39
C17H15N5O2
O -0.3274 1.5293 -2.9732
C 0.6480 0.2881 1.7307
H -0.2303 -0.3261 -0.4269
H -1.0733 -0.5791 2.0731
C -0.2470 0.5674 -2.2289
H -1.3120 2.9712 -1.5288
C -1.2123 3.9269 0.3999
H -1.6674 4.8434 0.0518
H 1.0934 3.0496 3.7901
N 0.4036 -5.4860 -3.8436
C -0.2504 2.6210 2.1915
C 0.1337 -3.0574 -2.5675
C 0.2381 -4.2222 -1.7983
H 1.4352 0.0456 1.0145
H -1.0157 4.6101 2.4219
C -0.8444 3.7972 1.7283
H -0.1183 -0.0844 -4.8398
C -0.0271 1.5696 1.3000
C -0.4446 1.7001 -0.0401
C 1.2572 0.3698 3.1206
C 0.3241 1.0748 4.0911
C 0.3705 -5.4000 -2.4854
C -0.0432 -0.9682 -4.2220
H 0.7216 1.0372 5.1047
H -0.6466 0.5703 4.1144
O -0.2613 -0.8211 1.6199
C -1.0215 2.8802 -0.4959
H 2.1952 0.9285 3.0610
C -0.0890 -0.8191 -2.8008
H 0.4586 -6.3501 -1.9804
N -0.0020 -1.8336 -1.9822
C 0.1757 -3.2040 -3.9660
H 1.4954 -0.6431 3.4426
H 0.2132 -4.1701 -0.7193
N -0.2772 0.5814 -0.8764
C 0.1488 2.5167 3.6432
N 0.0856 -2.1311 -4.8020
H -0.5954 3.0309 4.2523
N 0.3087 -4.4138 -4.5743

Structure: O=C(Nc1cccc2c1[C@H](O)CCC2)c1cnc2nnccc2n1

20
C6H10N2O2
H 1.5556 0.7200 -2.8115
N -0.7717 -1.3914 0.9135
H 0.3920 2.3779 1.2065
C -0.7067 -0.8236 2.1586
N 0.0255 0.1690 -0.8048
O -0.8157 -1.4040 -2.1787
H 0.8432 0.6933 -0.5504
O -0.6213 -1.2778 3.2674
H 0.8767 -0.5120 -3.9017
C -0.7863 0.5946 1.5632
C 1.1951 -0.3036 -2.8854
H -0.9414 -2.3373 0.6125
H 0.4961 1.7293 2.8423
C 0.4364 1.4588 1.7902
C -0.9538 -0.1304 0.1989
H 2.0126 -0.9799 -2.6374
H -1.9418 -0.0463 -0.2460
H 1.3553 0.9250 1.5452
C 0.0443 -0.5723 -1.9517
H -1.6942 1.1107 1.8694

Structure: CC(=O)N[C@H]1NC(=O)[C@H]1C